# Conformers, computed (isolated molecules, atoms numbered as in the SMILES, hydrogens last, ±0.1 kcal/mol)

## O[C@@H]1CNCN[C@@H]2[C@@H]1[C@H](Cl)CC[C@@H]2F

conformer: shape, energy above the lowest (kcal/mol)
1: H15-O1-C2-C3 -78°; N6 on C7 equatorial; C2 on C8 equatorial; Cl10 on C9 equatorial; F14 on C13 axial, 0.00
2: H15-O1-C2-C3 51°; N6 on C7 equatorial; C2 on C8 equatorial; Cl10 on C9 equatorial; F14 on C13 axial, 1.41
3: H15-O1-C2-C3 54°; N6 on C7 equatorial; C2 on C8 equatorial; Cl10 on C9 equatorial; F14 on C13 axial; hydrogen bond O1-H···N6 2.12 Å, 2.33
4: H15-O1-C2-C3 -66°; N6 on C7 equatorial; C2 on C8 equatorial; Cl10 on C9 equatorial; F14 on C13 axial, 3.13
5: H15-O1-C2-C3 34°; hydrogen bond O1-H···N4 2.01 Å, 4.90

## O[C@@H]1CO[C@@H](O)[C@@]1(F)Cl

1: H10-O1-C2-C3 169°; O4-C5-O6-H15 60°, 0.00
2: H10-O1-C2-C3 -178°; O4-C5-O6-H15 -59°, 1.64
3: H10-O1-C2-C3 35°; O4-C5-O6-H15 71°, 2.80
4: H10-O1-C2-C3 -62°; O4-C5-O6-H15 62°, 3.00